## Conformers, computed (gas phase, atoms numbered as in the SMILES, hydrogens last, machine-learned potential, ±0.004 eV)

### C=C(CO/C=C/OC)C(C)(C)C

| conformer | shape | relative energy (eV) |
| --- | --- | --- |
| 1 | C1-C2-C3-O4 125°; C2-C3-O4-C5 179°; C3-O4-C5-C6 -1°; C5-C6-O7-C8 -1°; C1-C2-C9-C10 142° | 0.000 |
| 2 | C1-C2-C3-O4 -5°; C2-C3-O4-C5 180°; C3-O4-C5-C6 1°; C5-C6-O7-C8 0°; C1-C2-C9-C10 -124° | 0.010 |
| 3 | C1-C2-C3-O4 96°; C2-C3-O4-C5 178°; C3-O4-C5-C6 3°; C5-C6-O7-C8 1°; C1-C2-C9-C10 -11° | 0.013 |
| 4 | C1-C2-C3-O4 -15°; C2-C3-O4-C5 -76°; C3-O4-C5-C6 -144°; C5-C6-O7-C8 -3°; C1-C2-C9-C10 -130° | 0.015 |
| 5 | C1-C2-C3-O4 103°; C2-C3-O4-C5 -67°; C3-O4-C5-C6 144°; C5-C6-O7-C8 3°; C1-C2-C9-C10 110° | 0.017 |

### C=C(CO/C=C\OC)C(C)(C)C

| conformer | shape | relative energy (eV) |
| --- | --- | --- |
| 1 | C1-C2-C3-O4 124°; C2-C3-O4-C5 -72°; C3-O4-C5-C6 156°; C5-C6-O7-C8 -152°; C1-C2-C9-C10 19° | 0.000 |
| 2 | C1-C2-C3-O4 125°; C2-C3-O4-C5 -73°; C3-O4-C5-C6 161°; C5-C6-O7-C8 169°; C1-C2-C9-C10 141° | 0.008 |
| 3 | C1-C2-C3-O4 5°; C2-C3-O4-C5 80°; C3-O4-C5-C6 2°; C5-C6-O7-C8 -144°; C1-C2-C9-C10 -106° | 0.013 |
| 4 | C1-C2-C3-O4 125°; C2-C3-O4-C5 -73°; C3-O4-C5-C6 178°; C5-C6-O7-C8 1°; C1-C2-C9-C10 144° | 0.031 |
| 5 | C1-C2-C3-O4 -13°; C2-C3-O4-C5 -76°; C3-O4-C5-C6 177°; C5-C6-O7-C8 -9°; C1-C2-C9-C10 108° | 0.043 |

### C=C(CO/C=C\OC)C(C)C

| conformer | shape | relative energy (eV) |
| --- | --- | --- |
| 1 | C1-C2-C3-O4 -137°; C2-C3-O4-C5 62°; C3-O4-C5-C6 28°; C5-C6-O7-C8 -149°; C1-C2-C9-C10 5° | 0.000 |
| 2 | C1-C2-C3-O4 -135°; C2-C3-O4-C5 65°; C3-O4-C5-C6 -158°; C5-C6-O7-C8 2°; C1-C2-C9-C10 2° | 0.002 |
| 3 | C1-C2-C3-O4 18°; C2-C3-O4-C5 72°; C3-O4-C5-C6 1°; C5-C6-O7-C8 -136°; C1-C2-C9-C10 120° | 0.002 |
| 4 | C1-C2-C3-O4 135°; C2-C3-O4-C5 -66°; C3-O4-C5-C6 170°; C5-C6-O7-C8 164°; C1-C2-C9-C10 -3° | 0.011 |
| 5 | C1-C2-C3-O4 -3°; C2-C3-O4-C5 -80°; C3-O4-C5-C6 -1°; C5-C6-O7-C8 139°; C1-C2-C9-C10 -24° | 0.017 |